Geometry and vibrations, computed (isolated molecules, Å, at the energy minimum)

Cc1cccc(OCS(C)(=O)=O)c1, C9H12O3S:

25
C9H12O3S
C 1.977 -2.787 -0.117
C 1.404 -1.612 -0.858
C 1.837 -1.287 -2.138
C 1.296 -0.192 -2.809
C 0.313 0.581 -2.213
C -0.120 0.251 -0.933
O -1.086 1.089 -0.407
C -1.962 0.581 0.553
S -1.511 1.039 2.234
C -1.359 2.792 2.137
O -0.219 0.498 2.542
O -2.646 0.706 3.044
C 0.420 -0.827 -0.249
H 2.202 -2.523 0.915
H 1.268 -3.615 -0.097
H 2.891 -3.138 -0.590
H 2.604 -1.884 -2.611
H 1.641 0.056 -3.802
H -0.127 1.429 -2.717
H -2.029 -0.508 0.555
H -2.947 1.012 0.382
H -0.590 3.037 1.410
H -1.065 3.116 3.133
H -2.320 3.220 1.866
H 0.127 -1.036 0.770

Frequencies (harmonic, cm-1): 30, 34, 39, 72, 154, 170, 193, 213, 248, 262, 308, 345, 378, 447, 451, 492, 524, 539, 543, 587, 695, 703, 733, 789, 796, 878, 906, 917, 954, 971, 988, 1004, 1018, 1030, 1066, 1102, 1112, 1173, 1179, 1202, 1261, 1294, 1324, 1338, 1354, 1356, 1384, 1418, 1455, 1463, 1464, 1472, 1496, 1508, 1532, 1643, 1657, 3042, 3055, 3065, 3109, 3129, 3132, 3171, 3182, 3182, 3197, 3207, 3212
Zero-point energy: 124.9 kcal/mol
Entropy at 298.15 K (vibrations below 60 cm^-1 counted as 60): 479.8 J/(mol K)
Rotational constants (GHz): 1.468, 0.403, 0.345

Cc1cccc(OCS)c1, C8H10OS:

20
C8H10OS
C -2.632 -1.317 1.345
C -1.632 -0.517 0.559
C -2.018 0.642 -0.120
C -1.078 1.389 -0.812
C 0.262 1.005 -0.852
C 0.641 -0.155 -0.188
O 1.912 -0.664 -0.171
C 2.905 0.003 -0.904
S 3.526 1.527 -0.143
C -0.300 -0.905 0.516
H -2.332 -2.360 1.416
H -3.617 -1.273 0.883
H -2.726 -0.927 2.359
H -3.053 0.955 -0.104
H -1.381 2.288 -1.331
H 0.973 1.617 -1.384
H 2.550 0.279 -1.897
H 3.722 -0.702 -1.001
H 4.246 0.916 0.804
H 0.032 -1.801 1.023

Frequencies (harmonic, cm-1): 28, 39, 90, 195, 199, 226, 250, 317, 378, 450, 491, 523, 572, 586, 700, 705, 731, 778, 823, 874, 891, 918, 982, 1014, 1016, 1063, 1064, 1092, 1123, 1181, 1193, 1274, 1294, 1325, 1347, 1366, 1417, 1470, 1491, 1497, 1509, 1530, 1635, 1663, 2714, 3040, 3068, 3107, 3130, 3159, 3179, 3188, 3196, 3221
Zero-point energy: 100.5 kcal/mol
Entropy at 298.15 K (vibrations below 60 cm^-1 counted as 60): 417.9 J/(mol K)
Rotational constants (GHz): 2.796, 0.589, 0.523